**Computed conformers (isolated molecules, atoms numbered as in the SMILES, hydrogens last, from a machine-learned potential, ±0.4 kJ/mol)**

O=C(Cc1ccco1)[C@@H](O)B(O)O

{"conformer": "1", "shape": "O1-C2-C3-C4 -63°; C2-C3-C4-C5 119°; O1-C2-C9-O10 1°; C2-C9-O10-H20 -6°; C2-C9-B11-O12 71°; hydrogen bond O10-H···O1 1.97 Å; hydrogen bond O13-H···O10 2.14 Å", "relative_energy_kj_per_mol": 0.00}
{"conformer": "2", "shape": "O1-C2-C3-C4 90°; C2-C3-C4-C5 -121°; O1-C2-C9-O10 169°; C2-C9-O10-H20 -85°; C2-C9-B11-O12 -139°; hydrogen bond O12-H···O10 2.17 Å; hydrogen bond O13-H···O1 2.18 Å", "relative_energy_kj_per_mol": 16.22}
{"conformer": "3", "shape": "O1-C2-C3-C4 107°; C2-C3-C4-C5 -101°; O1-C2-C9-O10 143°; C2-C9-O10-H20 125°; C2-C9-B11-O12 36°; hydrogen bond O10-H···O13 2.19 Å", "relative_energy_kj_per_mol": 35.79}
{"conformer": "4", "shape": "O1-C2-C3-C4 122°; C2-C3-C4-C5 89°; O1-C2-C9-O10 138°; C2-C9-O10-H20 -75°; C2-C9-B11-O12 34°", "relative_energy_kj_per_mol": 43.49}

O=C(Cc1ccco1)[C@@H](O)C(F)F

{"conformer": "1", "shape": "O1-C2-C3-C4 106°; C2-C3-C4-C5 -96°; O1-C2-C9-O10 -5°; C2-C9-O10-H20 7°; C2-C9-C11-F12 -43°; hydrogen bond O10-H···O1 1.98 Å", "relative_energy_kj_per_mol": 0.00}
{"conformer": "2", "shape": "O1-C2-C3-C4 138°; C2-C3-C4-C5 112°; O1-C2-C9-O10 -12°; C2-C9-O10-H20 10°; C2-C9-C11-F12 173°; hydrogen bond O10-H···O1 1.98 Å", "relative_energy_kj_per_mol": 2.23}
{"conformer": "3", "shape": "O1-C2-C3-C4 15°; C2-C3-C4-C5 -8°; O1-C2-C9-O10 1°; C2-C9-O10-H20 2°; C2-C9-C11-F12 75°; hydrogen bond O10-H···O1 1.96 Å", "relative_energy_kj_per_mol": 3.59}
{"conformer": "4", "shape": "O1-C2-C3-C4 103°; C2-C3-C4-C5 -94°; O1-C2-C9-O10 -17°; C2-C9-O10-H20 14°; C2-C9-C11-F12 56°; hydrogen bond O10-H···O1 2.01 Å", "relative_energy_kj_per_mol": 5.31}
{"conformer": "5", "shape": "O1-C2-C3-C4 102°; C2-C3-C4-C5 -93°; O1-C2-C9-O10 175°; C2-C9-O10-H20 66°; C2-C9-C11-F12 -73°", "relative_energy_kj_per_mol": 5.52}

O=C(Cc1ccco1)[C@@H](O)[SiH3]

{"conformer": "1", "shape": "O1-C2-C3-C4 141°; C2-C3-C4-C5 115°; O1-C2-C9-O10 -7°; C2-C9-O10-H18 4°; hydrogen bond O10-H···O1 2.00 Å", "relative_energy_kj_per_mol": 0.00}
{"conformer": "2", "shape": "O1-C2-C3-C4 -85°; C2-C3-C4-C5 32°; O1-C2-C9-O10 -6°; C2-C9-O10-H18 3°; hydrogen bond O10-H···O1 2.00 Å", "relative_energy_kj_per_mol": 1.54}
{"conformer": "3", "shape": "O1-C2-C3-C4 128°; C2-C3-C4-C5 -92°; O1-C2-C9-O10 -8°; C2-C9-O10-H18 5°; hydrogen bond O10-H···O1 1.99 Å", "relative_energy_kj_per_mol": 1.92}
{"conformer": "4", "shape": "O1-C2-C3-C4 110°; C2-C3-C4-C5 -88°; O1-C2-C9-O10 161°; C2-C9-O10-H18 71°", "relative_energy_kj_per_mol": 9.47}
{"conformer": "5", "shape": "O1-C2-C3-C4 -94°; C2-C3-C4-C5 111°; O1-C2-C9-O10 176°; C2-C9-O10-H18 -61°", "relative_energy_kj_per_mol": 11.83}

O=C(Cc1cccs1)[C@@H](O)C(F)(F)F

{"conformer": "1", "shape": "O1-C2-C3-C4 126°; C2-C3-C4-C5 108°; O1-C2-C9-O10 -8°; C2-C9-O10-H21 12°; C2-C9-C11-F12 -55°; hydrogen bond O10-H···O1 1.98 Å", "relative_energy_kj_per_mol": 0.00}
{"conformer": "2", "shape": "O1-C2-C3-C4 116°; C2-C3-C4-C5 -69°; O1-C2-C9-O10 -8°; C2-C9-O10-H21 12°; C2-C9-C11-F12 -174°; hydrogen bond O10-H···O1 1.98 Å", "relative_energy_kj_per_mol": 1.38}
{"conformer": "3", "shape": "O1-C2-C3-C4 12°; C2-C3-C4-C5 96°; O1-C2-C9-O10 -1°; C2-C9-O10-H21 5°; C2-C9-C11-F12 69°; hydrogen bond O10-H···O1 1.95 Å", "relative_energy_kj_per_mol": 6.76}